**Conformers of CC[C@H](CC=O)c1ccc(C)cc1 (computed, isolated molecules, atoms numbered as in the SMILES, hydrogens last, ±0.1 kcal/mol)**

conformer: shape | energy above the lowest (kcal/mol)
1: C1-C2-C3-C4 -174°; C2-C3-C4-C5 73°; C3-C4-C5-O6 6°; C2-C3-C7-C8 -119° | 0.00
2: C1-C2-C3-C4 -177°; C2-C3-C4-C5 164°; C3-C4-C5-O6 -12°; C2-C3-C7-C8 -125° | 0.16
3: C1-C2-C3-C4 -175°; C2-C3-C4-C5 66°; C3-C4-C5-O6 -123°; C2-C3-C7-C8 -117° | 0.61
4: C1-C2-C3-C4 -71°; C2-C3-C4-C5 163°; C3-C4-C5-O6 -14°; C2-C3-C7-C8 -131° | 1.09
5: C1-C2-C3-C4 64°; C2-C3-C4-C5 174°; C3-C4-C5-O6 137°; C2-C3-C7-C8 -77° | 1.42